## Calculated tautomers (isolated molecules, 298.15 K, ±0.03 eV)

tautomer A,tautomer B,ΔH (A to B) (eV),ΔG (A to B) (eV),B at equilibrium (%)
CC(O)=NCNc1cccc(C(C)(C)C)c1,CC(=O)NCNc1cccc(C(C)(C)C)c1,-0.539,-0.582,>99
C=C(O)NCNc1cccc(C(C)(C)C)c1,CC(=O)NCNc1cccc(C(C)(C)C)c1,-1.113,-1.147,>99
CC(O)=NCNc1cccc(C(C)C)c1,CC(=O)NCNc1cccc(C(C)C)c1,-0.535,-0.577,>99
C=C(O)NCNc1cccc(C(C)C)c1,CC(=O)NCNc1cccc(C(C)C)c1,-1.176,-1.192,>99
CC(=O)NCNc1cccc(C(=N)O)c1,CC(=O)NCNc1cccc(C(N)=O)c1,-0.526,-0.537,>99
C=C(O)NCNc1cccc(C(N)=O)c1,CC(=O)NCNc1cccc(C(N)=O)c1,-1.200,-1.222,>99
C=C(O)NCNc1cccc(C(=N)O)c1,CC(=O)NCNc1cccc(C(N)=O)c1,-1.654,-1.698,>99
CC(O)=NCNc1cccc(C(=N)O)c1,CC(=O)NCNc1cccc(C(N)=O)c1,-1.114,-1.164,>99
CC(O)=NCNc1cccc(C=O)c1,CC(=O)NCNc1cccc(C=O)c1,-0.620,-0.657,>99
C=C(O)NCNc1cccc(C=O)c1,CC(=O)NCNc1cccc(C=O)c1,-1.166,-1.190,>99
CC(O)=NCNc1cccc(CN)c1,CC(=O)NCNc1cccc(CN)c1,-0.555,-0.598,>99
C=C(O)NCNc1cccc(CN)c1,CC(=O)NCNc1cccc(CN)c1,-1.132,-1.165,>99
CC(O)=NCNc1cccc(CO)c1,CC(=O)NCNc1cccc(CO)c1,-0.575,-0.615,>99
C=C(O)NCNc1cccc(CO)c1,CC(=O)NCNc1cccc(CO)c1,-1.190,-1.230,>99
C=C(O)NCNc1cccc(Cl)c1,CC(=O)NCNc1cccc(Cl)c1,-1.146,-1.187,>99
CC(O)=NCNc1cccc(Cl)c1,CC(=O)NCNc1cccc(Cl)c1,-0.567,-0.610,>99
C=C(O)NCNc1cccc(F)c1,CC(=O)NCNc1cccc(F)c1,-1.155,-1.182,>99
CC(O)=NCNc1cccc(F)c1,CC(=O)NCNc1cccc(F)c1,-0.581,-0.624,>99
CC(O)=NCNc1cccc(N(C)C)c1,CC(=O)NCNc1cccc(N(C)C)c1,-0.673,-0.691,>99
C=C(O)NCNc1cccc(N(C)C)c1,CC(=O)NCNc1cccc(N(C)C)c1,-1.155,-1.180,>99
C=C(O)NCNc1cccc(N)c1,CC(=O)NCNc1cccc(N)c1,-1.153,-1.181,>99
CC(O)=NCNc1cccc(N)c1,CC(=O)NCNc1cccc(N)c1,-0.544,-0.588,>99
CC(O)=NCNc1cccc(S(C)(=O)=O)c1,CC(=O)NCNc1cccc(S(C)(=O)=O)c1,-0.623,-0.660,>99
C=C(O)NCNc1cccc(S(C)(=O)=O)c1,CC(=O)NCNc1cccc(S(C)(=O)=O)c1,-1.131,-1.162,>99
C=C(O)NCNC1=CC=CC(=S)C1,CC(=O)NCNc1cccc(S)c1,-2.043,-2.073,>99
C=C(O)NCN=C1CC=CC(=S)C1,CC(=O)NCNc1cccc(S)c1,-2.319,-2.360,>99
CC(=O)NCNC1=CC=CC(=S)C1,CC(=O)NCNc1cccc(S)c1,-0.955,-0.949,>99
C=C(O)NCN=C1C=CC=C(S)C1,CC(=O)NCNc1cccc(S)c1,-2.212,-2.213,>99